Reaction enthalpies from bond strengths, calculated (gas phase, 298.15 K, bond dissociation enthalpies in kJ/mol, ±1.8 kJ/mol)

CCC(Br)CCl + Cl → ClCC(Br)CCl + C: ΔH 22.8 kJ/mol
  broken: C-C in CCC(Br)CCl 370.3, Cl-H in Cl 431.1
  formed: C-Cl in ClCC(Br)CCl 340.6, C-H in C 438.0

CCC(Br)CN + S → CCC(Br)CS + N: ΔH -18.3 kJ/mol
  broken: C-N in CCC(Br)CN 354.0, S-H in S 380.5
  formed: C-S in CCC(Br)CS 304.2, N-H in N 448.6

CCC(Br)COC + O → CCO + COCCBr: ΔH 64.1 kJ/mol
  broken: C-C in CCC(Br)COC 378.0, O-H in O 496.4
  formed: C-O in CCO 392.7, C-H in COCCBr 417.6